Isomers, computed (isolated molecules, 298.15 K)

C5H9FOS (±0.4 kcal/mol):

| isomer | enthalpy above the lowest of these (kcal/mol) |
| --- | --- |
| CCCC(=S)OCF | 0.0 |
| CCOC(=S)CCF | 0.6 |
| C/C(=C\[S@@](C)=O)CF | 24.1 |

C8H19NOSi (±0.2 kcal/mol):

| isomer | enthalpy above the lowest of these (kcal/mol) |
| --- | --- |
| C/N=C(/COC)C[Si](C)(C)C | 0.0 |
| C/N=C(\COC)C[Si](C)(C)C | 1.4 |

C6H8O2 (±0.18 kcal/mol):

| isomer | enthalpy above the lowest of these (kcal/mol) |
| --- | --- |
| C/C=C/C(=O)CC=O | 0.0 |
| C/C=C\C(=O)CC=O | 3.0 |

C9H11NO3 (±0.2 kcal/mol):

| isomer | enthalpy above the lowest of these (kcal/mol) |
| --- | --- |
| CC(=O)NCO/C=C\c1ccco1 | 0.0 |
| CC(=O)NCO/C=C/c1ccco1 | 0.3 |

C6H9NO2S (±0.5 kcal/mol):

| isomer | enthalpy above the lowest of these (kcal/mol) |
| --- | --- |
| CS[C@@H](C=O)/C=C/C(N)=O | 0.0 |
| C=C[C@@H](S)N/C=C\C(=O)O | 2.1 |
| COC(=O)/N=C/C=C/SC | 10.0 |
| CS/N=C/C=C/OC(C)=O | 13.2 |
| C=CO[C@@H](/C=C\S)C(N)=O | 13.7 |
| CS(=O)(=O)C/C=C/CC#N | 16.5 |
| C[S@@](=O)[C@@H](O)/C=C/CC#N | 27.4 |
| C[S@@](=O)/C=C\[C@H](O)CC#N | 29.6 |

C10H16O4 (±0.2 kcal/mol):

| isomer | enthalpy above the lowest of these (kcal/mol) |
| --- | --- |
| CC(=O)O[C@H]1CCCC[C@H]1OC(C)=O | 0.0 |
| CC(=O)O[C@@H]1CCCC[C@H]1OC(C)=O | 0.6 |

C9H12O2 (±0.2 kcal/mol):

| isomer | enthalpy above the lowest of these (kcal/mol) |
| --- | --- |
| CC/C=C/C=C/C=C/C(=O)O | 0.0 |
| CC/C=C/C=C/C=C\C(=O)O | 1.3 |
| CC/C=C/C=C\C=C\C(=O)O | 1.5 |
| CC/C=C/C=C\C=C/C(=O)O | 3.5 |

C6H19NSi2 (±0.4 kcal/mol):

| isomer | enthalpy above the lowest of these (kcal/mol) |
| --- | --- |
| CN(C)[SiH2]C[Si](C)(C)C | 0.0 |
| C[Si](C)(C)[C@@H](CN)C[SiH3] | 20.2 |